Computed bond strengths (isolated molecules, 298.15 K, some bonds left out, ±0.6 kcal/mol):

CC1(C(CCO)CCOC(F)(Sc2nnns2)C(F)F)CCCC1

{"bond": "C-S", "radicals_formed": "CC1(C(CCO)CCO[C](F)C(F)F)CCCC1 + [S]c1nnns1", "bond_dissociation_enthalpy_kcal_per_mol": 71.1}
{"bond": "C-C", "radicals_formed": "C[C]1CCCC1 + OCC[CH]CCOC(F)(Sc1nnns1)C(F)F", "bond_dissociation_enthalpy_kcal_per_mol": 78.8}
{"bond": "C-C", "radicals_formed": "methyl radical ([CH3]) + OCCC(CCOC(F)(Sc1nnns1)C(F)F)[C]1CCCC1", "bond_dissociation_enthalpy_kcal_per_mol": 82.6}
{"bond": "C-C", "radicals_formed": "[CH2]C(CCOC(F)(Sc1nnns1)C(F)F)C1(C)CCCC1 + [CH2]O", "bond_dissociation_enthalpy_kcal_per_mol": 83.2}
{"bond": "C-C", "radicals_formed": "CC1([CH]CCOC(F)(Sc2nnns2)C(F)F)CCCC1 + [CH2]CO", "bond_dissociation_enthalpy_kcal_per_mol": 85.5}
{"bond": "C-C", "radicals_formed": "CC1([CH]CCO)CCCC1 + [CH2]COC(F)(Sc1nnns1)C(F)F", "bond_dissociation_enthalpy_kcal_per_mol": 87.1}
{"bond": "C-C", "radicals_formed": "CC1(C(CCO)CCO[C](F)Sc2nnns2)CCCC1 + F[CH]F", "bond_dissociation_enthalpy_kcal_per_mol": 89.2}
{"bond": "C-C", "radicals_formed": "[CH2]C(CCO)C1(C)CCCC1 + [CH2]OC(F)(Sc1nnns1)C(F)F", "bond_dissociation_enthalpy_kcal_per_mol": 89.3}
{"bond": "C-O", "radicals_formed": "CC1(C(CC[O])CCO)CCCC1 + F[C](Sc1nnns1)C(F)F", "bond_dissociation_enthalpy_kcal_per_mol": 90.5}
{"bond": "C-S", "radicals_formed": "CC1(C(CCO)CCOC(F)([S])C(F)F)CCCC1 + [c]1nnns1", "bond_dissociation_enthalpy_kcal_per_mol": 91.9}
{"bond": "C-O", "radicals_formed": "[CH2]CC(CCOC(F)(Sc1nnns1)C(F)F)C1(C)CCCC1 + hydroxyl radical ([OH])", "bond_dissociation_enthalpy_kcal_per_mol": 92.0}
{"bond": "C-H", "radicals_formed": "CC1(C(C[CH]O)CCOC(F)(Sc2nnns2)C(F)F)CCCC1 + hydrogen atom ([H])", "bond_dissociation_enthalpy_kcal_per_mol": 93.2}
{"bond": "C-H", "radicals_formed": "CC1(C([CH]CO)CCOC(F)(Sc2nnns2)C(F)F)CCCC1 + hydrogen atom ([H])", "bond_dissociation_enthalpy_kcal_per_mol": 94.9}
{"bond": "C-H", "radicals_formed": "CC1([C](CCO)CCOC(F)(Sc2nnns2)C(F)F)CCCC1 + hydrogen atom ([H])", "bond_dissociation_enthalpy_kcal_per_mol": 95.6}
{"bond": "C-H", "radicals_formed": "CC1(C(CCO)CCOC(F)(Sc2nnns2)C(F)F)C[CH]CC1 + hydrogen atom ([H])", "bond_dissociation_enthalpy_kcal_per_mol": 96.0}
{"bond": "C-H", "radicals_formed": "CC1(C(C[CH]OC(F)(Sc2nnns2)C(F)F)CCO)CCCC1 + hydrogen atom ([H])", "bond_dissociation_enthalpy_kcal_per_mol": 96.5}
{"bond": "C-H", "radicals_formed": "CC1(C(CCO)CCOC(F)(Sc2nnns2)C(F)F)[CH]CCC1 + hydrogen atom ([H])", "bond_dissociation_enthalpy_kcal_per_mol": 97.2}
{"bond": "C-H", "radicals_formed": "CC1(C([CH]COC(F)(Sc2nnns2)C(F)F)CCO)CCCC1 + hydrogen atom ([H])", "bond_dissociation_enthalpy_kcal_per_mol": 97.9}
{"bond": "C-H", "radicals_formed": "[CH2]C1(C(CCO)CCOC(F)(Sc2nnns2)C(F)F)CCCC1 + hydrogen atom ([H])", "bond_dissociation_enthalpy_kcal_per_mol": 99.4}
{"bond": "C-H", "radicals_formed": "CC1(C(CCO)CCOC(F)(Sc2nnns2)[C](F)F)CCCC1 + hydrogen atom ([H])", "bond_dissociation_enthalpy_kcal_per_mol": 103.2}
{"bond": "O-H", "radicals_formed": "CC1(C(CC[O])CCOC(F)(Sc2nnns2)C(F)F)CCCC1 + hydrogen atom ([H])", "bond_dissociation_enthalpy_kcal_per_mol": 105.9}
{"bond": "C-F", "radicals_formed": "CC1(C(CCO)CCO[C](Sc2nnns2)C(F)F)CCCC1 + fluorine atom ([F])", "bond_dissociation_enthalpy_kcal_per_mol": 108.8}
{"bond": "C-F", "radicals_formed": "CC1(C(CCO)CCOC(F)([CH]F)Sc2nnns2)CCCC1 + fluorine atom ([F])", "bond_dissociation_enthalpy_kcal_per_mol": 118.0}

O=C(C=CCCc1ccccc1)CC(F)(F)F

{"bond": "C-C", "radicals_formed": "[CH2]C=CC(=O)CC(F)(F)F + benzyl radical ([CH2]c1ccccc1)", "bond_dissociation_enthalpy_kcal_per_mol": 60.7}
{"bond": "C-C", "radicals_formed": "O=[C]C=CCCc1ccccc1 + [CH2]C(F)(F)F", "bond_dissociation_enthalpy_kcal_per_mol": 83.5}
{"bond": "C-H", "radicals_formed": "O=C(C=C[CH]Cc1ccccc1)CC(F)(F)F + hydrogen atom ([H])", "bond_dissociation_enthalpy_kcal_per_mol": 84.2}
{"bond": "C-H", "radicals_formed": "O=C(C=CC[CH]c1ccccc1)CC(F)(F)F + hydrogen atom ([H])", "bond_dissociation_enthalpy_kcal_per_mol": 88.4}
{"bond": "C-C", "radicals_formed": "[CH2]C(=O)C=CCCc1ccccc1 + F[C](F)F", "bond_dissociation_enthalpy_kcal_per_mol": 93.3}
{"bond": "C-C", "radicals_formed": "O=[C]CC(F)(F)F + [CH]=CCCc1ccccc1", "bond_dissociation_enthalpy_kcal_per_mol": 98.3}
{"bond": "C-H", "radicals_formed": "O=C([CH]C(F)(F)F)C=CCCc1ccccc1 + hydrogen atom ([H])", "bond_dissociation_enthalpy_kcal_per_mol": 98.8}
{"bond": "C-C", "radicals_formed": "[CH]=CC(=O)CC(F)(F)F + [CH2]Cc1ccccc1", "bond_dissociation_enthalpy_kcal_per_mol": 103.2}
{"bond": "C-C", "radicals_formed": "[CH2]CC=CC(=O)CC(F)(F)F + phenyl radical ([c]1ccccc1)", "bond_dissociation_enthalpy_kcal_per_mol": 104.1}
{"bond": "C-H", "radicals_formed": "O=C(C=[C]CCc1ccccc1)CC(F)(F)F + hydrogen atom ([H])", "bond_dissociation_enthalpy_kcal_per_mol": 107.5}
{"bond": "C-H", "radicals_formed": "O=C([C]=CCCc1ccccc1)CC(F)(F)F + hydrogen atom ([H])", "bond_dissociation_enthalpy_kcal_per_mol": 107.7}
{"bond": "C-H", "radicals_formed": "O=C(C=CCCc1[c]cccc1)CC(F)(F)F + hydrogen atom ([H])", "bond_dissociation_enthalpy_kcal_per_mol": 112.4}
{"bond": "C-H", "radicals_formed": "O=C(C=CCCc1c[c]ccc1)CC(F)(F)F + hydrogen atom ([H])", "bond_dissociation_enthalpy_kcal_per_mol": 112.5}
{"bond": "C-H", "radicals_formed": "O=C(C=CCCc1cc[c]cc1)CC(F)(F)F + hydrogen atom ([H])", "bond_dissociation_enthalpy_kcal_per_mol": 113.0}
{"bond": "C-F", "radicals_formed": "O=C(C=CCCc1ccccc1)C[C](F)F + fluorine atom ([F])", "bond_dissociation_enthalpy_kcal_per_mol": 126.4}

COC(C)CCCc1ccccc1

{"bond": "C-C", "radicals_formed": "[CH2]CC(C)OC + benzyl radical ([CH2]c1ccccc1)", "bond_dissociation_enthalpy_kcal_per_mol": 77.4}
{"bond": "C-O", "radicals_formed": "methyl radical ([CH3]) + CC([O])CCCc1ccccc1", "bond_dissociation_enthalpy_kcal_per_mol": 83.8}
{"bond": "C-C", "radicals_formed": "C[CH]OC + [CH2]CCc1ccccc1", "bond_dissociation_enthalpy_kcal_per_mol": 85.5}
{"bond": "C-O", "radicals_formed": "methoxy radical (C[O]) + C[CH]CCCc1ccccc1", "bond_dissociation_enthalpy_kcal_per_mol": 85.9}
{"bond": "C-C", "radicals_formed": "CO[CH]CCCc1ccccc1 + methyl radical ([CH3])", "bond_dissociation_enthalpy_kcal_per_mol": 86.1}
{"bond": "C-H", "radicals_formed": "COC(C)CC[CH]c1ccccc1 + hydrogen atom ([H])", "bond_dissociation_enthalpy_kcal_per_mol": 87.7}
{"bond": "C-C", "radicals_formed": "[CH2]C(C)OC + [CH2]Cc1ccccc1", "bond_dissociation_enthalpy_kcal_per_mol": 91.0}
{"bond": "C-H", "radicals_formed": "CO[C](C)CCCc1ccccc1 + hydrogen atom ([H])", "bond_dissociation_enthalpy_kcal_per_mol": 94.3}
{"bond": "C-H", "radicals_formed": "[CH2]OC(C)CCCc1ccccc1 + hydrogen atom ([H])", "bond_dissociation_enthalpy_kcal_per_mol": 95.3}
{"bond": "C-H", "radicals_formed": "COC(C)C[CH]Cc1ccccc1 + hydrogen atom ([H])", "bond_dissociation_enthalpy_kcal_per_mol": 99.0}
{"bond": "C-H", "radicals_formed": "COC(C)[CH]CCc1ccccc1 + hydrogen atom ([H])", "bond_dissociation_enthalpy_kcal_per_mol": 99.1}
{"bond": "C-H", "radicals_formed": "[CH2]C(CCCc1ccccc1)OC + hydrogen atom ([H])", "bond_dissociation_enthalpy_kcal_per_mol": 101.8}
{"bond": "C-C", "radicals_formed": "[CH2]CCC(C)OC + phenyl radical ([c]1ccccc1)", "bond_dissociation_enthalpy_kcal_per_mol": 102.8}
{"bond": "C-H", "radicals_formed": "COC(C)CCCc1[c]cccc1 + hydrogen atom ([H])", "bond_dissociation_enthalpy_kcal_per_mol": 112.2}
{"bond": "C-H", "radicals_formed": "COC(C)CCCc1c[c]ccc1 + hydrogen atom ([H])", "bond_dissociation_enthalpy_kcal_per_mol": 112.3}
{"bond": "C-H", "radicals_formed": "COC(C)CCCc1cc[c]cc1 + hydrogen atom ([H])", "bond_dissociation_enthalpy_kcal_per_mol": 112.8}

CC(C)C1C=C(C(C)(C)C)C1

{"bond": "C-C", "radicals_formed": "C[C](C)C1=CC(C(C)C)C1 + methyl radical ([CH3])", "bond_dissociation_enthalpy_kcal_per_mol": 72.6}
{"bond": "C-C", "radicals_formed": "isopropyl radical (C[CH]C) + CC(C)(C)C1=C[CH]C1", "bond_dissociation_enthalpy_kcal_per_mol": 80.6}
{"bond": "C-C", "radicals_formed": "methyl radical ([CH3]) + C[CH]C1C=C(C(C)(C)C)C1", "bond_dissociation_enthalpy_kcal_per_mol": 88.4}
{"bond": "C-H", "radicals_formed": "CC(C)[C]1C=C(C(C)(C)C)C1 + hydrogen atom ([H])", "bond_dissociation_enthalpy_kcal_per_mol": 90.5}
{"bond": "C-H", "radicals_formed": "CC(C)C1[CH]C(C(C)(C)C)=C1 + hydrogen atom ([H])", "bond_dissociation_enthalpy_kcal_per_mol": 92.0}
{"bond": "C-H", "radicals_formed": "C[C](C)C1C=C(C(C)(C)C)C1 + hydrogen atom ([H])", "bond_dissociation_enthalpy_kcal_per_mol": 97.2}
{"bond": "C-C", "radicals_formed": "CC(C)C1C=[C]C1 + tert-butyl radical (C[C](C)C)", "bond_dissociation_enthalpy_kcal_per_mol": 101.4}
{"bond": "C-H", "radicals_formed": "[CH2]C(C)C1C=C(C(C)(C)C)C1 + hydrogen atom ([H])", "bond_dissociation_enthalpy_kcal_per_mol": 101.7}
{"bond": "C-H", "radicals_formed": "[CH2]C(C)(C)C1=CC(C(C)C)C1 + hydrogen atom ([H])", "bond_dissociation_enthalpy_kcal_per_mol": 102.7}
{"bond": "C-H", "radicals_formed": "CC(C)C1[C]=C(C(C)(C)C)C1 + hydrogen atom ([H])", "bond_dissociation_enthalpy_kcal_per_mol": 111.1}

NCc1nc(-c2ccccc2)c[nH]1

{"bond": "C-N", "radicals_formed": "amino radical ([NH2]) + [CH2]c1nc(-c2ccccc2)c[nH]1", "bond_dissociation_enthalpy_kcal_per_mol": 74.9}
{"bond": "C-H", "radicals_formed": "N[CH]c1nc(-c2ccccc2)c[nH]1 + hydrogen atom ([H])", "bond_dissociation_enthalpy_kcal_per_mol": 81.6}
{"bond": "N-H", "radicals_formed": "NCC1=NC(c2ccccc2)=C[N]1 + hydrogen atom ([H])", "bond_dissociation_enthalpy_kcal_per_mol": 90.0}
{"bond": "N-H", "radicals_formed": "[NH]Cc1nc(-c2ccccc2)c[nH]1 + hydrogen atom ([H])", "bond_dissociation_enthalpy_kcal_per_mol": 99.8}
{"bond": "C-C", "radicals_formed": "[CH2]N + [c]1nc(-c2ccccc2)c[nH]1", "bond_dissociation_enthalpy_kcal_per_mol": 103.8}
{"bond": "C-H", "radicals_formed": "NCc1nc(-c2[c]cccc2)c[nH]1 + hydrogen atom ([H])", "bond_dissociation_enthalpy_kcal_per_mol": 112.0}
{"bond": "C-H", "radicals_formed": "NCc1nc(-c2c[c]ccc2)c[nH]1 + hydrogen atom ([H])", "bond_dissociation_enthalpy_kcal_per_mol": 112.3}
{"bond": "C-H", "radicals_formed": "NCc1nc(-c2cc[c]cc2)c[nH]1 + hydrogen atom ([H])", "bond_dissociation_enthalpy_kcal_per_mol": 112.8}
{"bond": "C-H", "radicals_formed": "NCc1nc(-c2ccccc2)[c][nH]1 + hydrogen atom ([H])", "bond_dissociation_enthalpy_kcal_per_mol": 119.7}
{"bond": "C-C", "radicals_formed": "NCc1n[c]c[nH]1 + phenyl radical ([c]1ccccc1)", "bond_dissociation_enthalpy_kcal_per_mol": 124.8}

CC(=O)OC=C(c1ccc(C#N)cc1)C1CC1

{"bond": "C-O", "radicals_formed": "acetyl radical (C[C]=O) + N#Cc1ccc(C(=C[O])C2CC2)cc1", "bond_dissociation_enthalpy_kcal_per_mol": 68.0}
{"bond": "C-H", "radicals_formed": "CC(=O)OC=C([C]1CC1)c1ccc(C#N)cc1 + hydrogen atom ([H])", "bond_dissociation_enthalpy_kcal_per_mol": 94.6}
{"bond": "C-C", "radicals_formed": "methyl radical ([CH3]) + N#Cc1ccc(C(=CO[C]=O)C2CC2)cc1", "bond_dissociation_enthalpy_kcal_per_mol": 95.8}
{"bond": "C-H", "radicals_formed": "[CH2]C(=O)OC=C(c1ccc(C#N)cc1)C1CC1 + hydrogen atom ([H])", "bond_dissociation_enthalpy_kcal_per_mol": 98.2}
{"bond": "C-O", "radicals_formed": "CC([O])=O + [CH]=C(c1ccc(C#N)cc1)C1CC1", "bond_dissociation_enthalpy_kcal_per_mol": 99.8}
{"bond": "C-C", "radicals_formed": "CC(=O)OC=[C]c1ccc(C#N)cc1 + [CH]1CC1", "bond_dissociation_enthalpy_kcal_per_mol": 104.6}
{"bond": "C-H", "radicals_formed": "CC(=O)OC=C(c1ccc(C#N)cc1)C1[CH]C1 + hydrogen atom ([H])", "bond_dissociation_enthalpy_kcal_per_mol": 109.1}
{"bond": "C-H", "radicals_formed": "CC(=O)OC=C(c1[c]cc(C#N)cc1)C1CC1 + hydrogen atom ([H])", "bond_dissociation_enthalpy_kcal_per_mol": 112.1}
{"bond": "C-H", "radicals_formed": "CC(=O)O[C]=C(c1ccc(C#N)cc1)C1CC1 + hydrogen atom ([H])", "bond_dissociation_enthalpy_kcal_per_mol": 112.3}
{"bond": "C-H", "radicals_formed": "CC(=O)OC=C(c1c[c]c(C#N)cc1)C1CC1 + hydrogen atom ([H])", "bond_dissociation_enthalpy_kcal_per_mol": 114.2}
{"bond": "C-C", "radicals_formed": "CC(=O)OC=[C]C1CC1 + N#Cc1cc[c]cc1", "bond_dissociation_enthalpy_kcal_per_mol": 114.5}
{"bond": "C-C", "radicals_formed": "CC(=O)OC=C(c1cc[c]cc1)C1CC1 + [C]#N", "bond_dissociation_enthalpy_kcal_per_mol": 134.4}